**Conformers, computed (gas phase, atoms numbered as in the SMILES, hydrogens last, ±0.4 kJ/mol)**

**CCc1ccnc(N(C)C)n1**

{"conformer": "1", "shape": "C1-C2-C3-C4 110°; N6-C7-N8-C9 -13°", "relative_energy_kj_per_mol": 0.00}
{"conformer": "2", "shape": "C1-C2-C3-C4 -101°; N6-C7-N8-C9 -13°", "relative_energy_kj_per_mol": 0.17}
{"conformer": "3", "shape": "C1-C2-C3-C4 -171°; N6-C7-N8-C9 -13°", "relative_energy_kj_per_mol": 2.67}

**FC(F)(F)C1=C[C@H]1C1CC1**

{"conformer": "1", "shape": "F1-C2-C5-C6 -2°; C6-C7-C8-C9 54°", "relative_energy_kj_per_mol": 0.00}
{"conformer": "2", "shape": "F1-C2-C5-C6 0°; C6-C7-C8-C9 5°", "relative_energy_kj_per_mol": 1.14}
{"conformer": "3", "shape": "F1-C2-C5-C6 125°; C6-C7-C8-C9 -112°", "relative_energy_kj_per_mol": 1.99}

17
FC(F)(F)C1=C[C@H]1C1CC1 conformer 1, 0.00 kJ/mol
F 1.553 -2.768 -1.125
C 1.613 -1.556 -0.573
F 1.574 -1.716 0.756
F 2.806 -1.032 -0.871
C 0.518 -0.688 -1.044
C -0.521 -0.543 -1.800
C -0.112 0.672 -0.998
C -0.896 1.139 0.188
C -1.211 0.196 1.310
C -0.206 1.295 1.515
H -1.211 -0.959 -2.509
H 0.395 1.470 -1.534
H -1.651 1.879 -0.043
H -0.834 -0.813 1.235
H -2.171 0.287 1.793
H -0.480 2.129 2.142
H 0.835 1.008 1.561

17
FC(F)(F)C1=C[C@H]1C1CC1 conformer 2, 1.14 kJ/mol
F -3.218 -0.077 1.573
C -2.655 0.099 0.376
F -3.399 0.984 -0.295
F -2.730 -1.062 -0.282
C -1.259 0.554 0.492
C -0.266 0.880 1.254
C -0.003 0.930 -0.235
C 0.852 -0.095 -0.910
C 1.372 -1.266 -0.136
C 2.313 -0.173 -0.561
H 0.129 1.021 2.242
H 0.026 1.911 -0.702
H 0.602 -0.278 -1.947
H 1.111 -1.323 0.912
H 1.437 -2.219 -0.637
H 2.670 0.500 0.205
H 3.019 -0.385 -1.349

17
FC(F)(F)C1=C[C@H]1C1CC1 conformer 3, 1.99 kJ/mol
F 1.606 -0.030 2.983
C 0.618 -0.814 2.539
F -0.535 -0.253 2.919
F 0.722 -1.988 3.164
C 0.673 -0.970 1.074
C 0.727 -1.766 0.054
C 0.604 -0.294 -0.260
C -0.674 0.284 -0.770
C -0.723 0.799 -2.182
C -0.747 1.762 -1.029
H 0.776 -2.766 -0.333
H 1.493 0.226 -0.613
H -1.569 -0.190 -0.390
H 0.186 0.734 -2.762
H -1.634 0.654 -2.743
H 0.148 2.337 -0.841
H -1.671 2.273 -0.810